## Computed enthalpies of isomers of C8H9FN2 (isolated molecules, 298.15 K, ±2 kJ/mol)

isomer: relative enthalpy (kJ/mol)
C/N=C(/CF)c1ccncc1: 105
FCc1nccc(C2CC2)n1: 104
N=C(CF)c1ccc(N)cc1: 29
N=C(N)Cc1ccc(F)cc1: 0